Bond dissociation enthalpies (computed, gas phase, 298.15 K, ±0.6 kcal/mol)

**CC(=O)CC(O)[N+](=O)[O-]**

bond	radicals formed	bond dissociation enthalpy (kcal/mol)
C-N	CC(=O)C[CH]O + O=[N+][O-]	58.9
C-C	[CH2]C(C)=O + O=[N+]([O-])[CH]O	74.4
C-C	C[C]=O + [CH2]C(O)[N+](=O)[O-]	85.2
C-H	CC(=O)C[C](O)[N+](=O)[O-] + [H]	86.2
C-C	[CH3] + O=[C]CC(O)[N+](=O)[O-]	87.5
C-H	[CH2]C(=O)CC(O)[N+](=O)[O-] + [H]	96.3
C-H	CC(=O)[CH]C(O)[N+](=O)[O-] + [H]	96.4
C-O	CC(=O)C[CH][N+](=O)[O-] + [OH]	96.6
O-H	CC(=O)CC([O])[N+](=O)[O-] + [H]	109.0

**CC(=O)CC(O)c1ccc(C#N)cc1**

bond	radicals formed	bond dissociation enthalpy (kcal/mol)
C-C	[CH2]C(C)=O + N#Cc1ccc([CH]O)cc1	70.3
C-H	CC(=O)C[C](O)c1ccc(C#N)cc1 + [H]	81.7
C-O	CC(=O)C[CH]c1ccc(C#N)cc1 + [OH]	85.1
C-C	[CH3] + N#Cc1ccc(C(O)C[C]=O)cc1	86.4
C-C	C[C]=O + [CH2]C(O)c1ccc(C#N)cc1	87.2
C-H	CC(=O)[CH]C(O)c1ccc(C#N)cc1 + [H]	95.1
C-H	[CH2]C(=O)CC(O)c1ccc(C#N)cc1 + [H]	96.3
C-C	CC(=O)C[CH]O + N#Cc1cc[c]cc1	99.7
O-H	CC(=O)CC([O])c1ccc(C#N)cc1 + [H]	108.7
C-H	CC(=O)CC(O)c1[c]cc(C#N)cc1 + [H]	112.8
C-H	CC(=O)CC(O)c1c[c]c(C#N)cc1 + [H]	114.3
C-C	CC(=O)CC(O)c1cc[c]cc1 + [C]#N	134.3

**CC(=O)CC(O)c1ccc(Cl)cc1**

bond	radicals formed	bond dissociation enthalpy (kcal/mol)
C-C	[CH2]C(C)=O + O[CH]c1ccc(Cl)cc1	71.5
C-H	CC(=O)C[C](O)c1ccc(Cl)cc1 + [H]	83.0
C-O	CC(=O)C[CH]c1ccc(Cl)cc1 + [OH]	85.6
C-C	[CH3] + O=[C]CC(O)c1ccc(Cl)cc1	86.1
C-C	C[C]=O + [CH2]C(O)c1ccc(Cl)cc1	87.2
C-H	CC(=O)[CH]C(O)c1ccc(Cl)cc1 + [H]	94.9
C-H	[CH2]C(=O)CC(O)c1ccc(Cl)cc1 + [H]	96.4
C-Cl	CC(=O)CC(O)c1cc[c]cc1 + [Cl]	97.2
C-C	CC(=O)C[CH]O + Clc1cc[c]cc1	99.6
O-H	CC(=O)CC([O])c1ccc(Cl)cc1 + [H]	108.5
C-H	CC(=O)CC(O)c1[c]cc(Cl)cc1 + [H]	112.3
C-H	CC(=O)CC(O)c1c[c]c(Cl)cc1 + [H]	114.4

**CC(=O)CC(O)c1ccc([N+](=O)[O-])cc1**

bond	radicals formed	bond dissociation enthalpy (kcal/mol)
C-C	[CH2]C(C)=O + O=[N+]([O-])c1ccc([CH]O)cc1	70.0
C-N	CC(=O)CC(O)c1cc[c]cc1 + O=[N+][O-]	74.2
C-H	CC(=O)C[C](O)c1ccc([N+](=O)[O-])cc1 + [H]	81.0
C-O	CC(=O)C[CH]c1ccc([N+](=O)[O-])cc1 + [OH]	85.9
C-C	[CH3] + O=[C]CC(O)c1ccc([N+](=O)[O-])cc1	86.5
C-C	C[C]=O + [CH2]C(O)c1ccc([N+](=O)[O-])cc1	87.2
C-H	CC(=O)[CH]C(O)c1ccc([N+](=O)[O-])cc1 + [H]	95.1
C-H	[CH2]C(=O)CC(O)c1ccc([N+](=O)[O-])cc1 + [H]	96.3
C-C	CC(=O)C[CH]O + O=[N+]([O-])c1cc[c]cc1	99.9
O-H	CC(=O)CC([O])c1ccc([N+](=O)[O-])cc1 + [H]	108.8
C-H	CC(=O)CC(O)c1[c]cc([N+](=O)[O-])cc1 + [H]	112.8
C-H	CC(=O)CC(O)c1c[c]c([N+](=O)[O-])cc1 + [H]	115.3